Electron affinities of radicals (calculated, gas phase, 298.15 K, ±0.5 kcal/mol):

| radical | anion | electron affinity (kcal/mol) |
| --- | --- | --- |
| O=CN1CC(C2CC2)[CH]C1=O | O=CN1CC(C2CC2)[CH-]C1=O | 53.7 |